# Electron affinities of radicals, computed (isolated molecules, 298.15 K, ±0.5 kcal/mol)

radical	anion	electron affinity (kcal/mol)
[CH2]C(=O)NC1C=C1	[CH2-]C(=O)NC1C=C1	34.7
CCC=CC(=O)[CH]C1CC1	CCC=CC(=O)[CH-]C1CC1	40.3
CC(=O)[N]C1C=C1	CC(=O)[N-]C1C=C1	55.3
[C]#Cc1ccc(Cc2ccccc2)cn1	[C-]#Cc1ccc(Cc2ccccc2)cn1	77.2